Heats of reaction (computed, isolated molecules, 298.15 K, ±0.8 kcal/mol)

| reaction | type | heat of reaction (kcal/mol) |
| --- | --- | --- |
| CP(C)NC(C(N)=O)C(=O)O + methanol, CO → COC(=O)C(NP(C)C)C(N)=O + water, O | esterification with methanol | -1.3 |
| CP(C)NC(Cc1ccccc1)C(=O)O + chlorine, ClCl → CP(C)NC(Cc1ccccc1Cl)C(=O)O + hydrogen chloride, Cl | chlorination of the aromatic ring | -30.2 |
| CS(=O)C(NS)C(=O)O + chlorine, ClCl → CS(=O)C(Cl)(NS)C(=O)O + hydrogen chloride, Cl | chlorination of a saturated carbon | -23.6 |
| CS(=O)C(Nc1ccc([N+](=O)[O-])cc1)C(=O)O + chlorine, ClCl → CS(=O)C(Nc1ccc([N+](=O)[O-])c(Cl)c1)C(=O)O + hydrogen chloride, Cl | chlorination of the aromatic ring | -18.0 |